Conformers of Cc1ccc([C@H]2C=C(C(=O)O)C2)cc1 (computed, isolated molecules, atoms numbered as in the SMILES, hydrogens last, machine-learned potential, ±0.1 kcal/mol)

conformer: shape | relative energy (kcal/mol)
1: C4-C5-C6-C7 138°; C7-C8-C9-O10 179°; C8-C9-O11-H22 180° | 0.00
2: C4-C5-C6-C7 -41°; C7-C8-C9-O10 -179°; C8-C9-O11-H22 -180° | 0.02
3: C4-C5-C6-C7 -41°; C7-C8-C9-O10 0°; C8-C9-O11-H22 180° | 0.40
4: C4-C5-C6-C7 -46°; C7-C8-C9-O10 179°; C8-C9-O11-H22 -1° | 4.36
5: C4-C5-C6-C7 143°; C7-C8-C9-O10 -1°; C8-C9-O11-H22 -1° | 4.76